Calculated isomers (gas phase, 298.15 K)

**C7H12N2OS (±0.2 kcal/mol)**

isomer: enthalpy above the lowest of these (kcal/mol)
- O/N=C/[C@@H]1C[C@@H]2CCS[C@@H]2N1: 0.0
- O/N=C\[C@@H]1C[C@@H]2CCS[C@H]2N1: 10.9
- O/N=C/[C@@H]1C[C@H]2CCS[C@@H]2N1: 11.1
- O/N=C\[C@@H]1C[C@H]2CCS[C@@H]2N1: 11.2

**C4H6N2OS (±0.4 kcal/mol)**

- NC(=O)/C=C/C=N/S: 0.0
- N#C[C@@](N)(C=O)CS: 1.6
- N#CCC/C(S)=N/O: 22.5
- N#CC/C(CS)=N\O: 26.1
- C[S@@](=O)C/N=C/C#N: 27.1
- CS/C(CC#N)=N/O: 28.4

**C6H12NO3P (±0.5 kcal/mol)**

- CP(C)N[C@@H](C(=O)O)[C@@H]1CO1: 0.0
- CP(C)[C@@H](N[C@H]1CO1)C(=O)O: 6.8
- CP(C)/C=N/OC(=O)CCO: 24.8
- CO/C=N/OC(=O)CP(C)C: 27.2
- COCC(=O)O/N=C/P(C)C: 39.8
- CP(C)[C@@H]1COC[C@H]1[N+](=O)[O-]: 58.7

**C8H7BrClF (±0.5 kcal/mol)**

- Fc1ccc([C@@H](Br)CCl)cc1: 0.0
- Fc1ccc([C@@H](Cl)CBr)cc1: 0.0
- F[C@@H](Br)Cc1ccc(Cl)cc1: 0.5
- FC[C@@H](Br)c1ccc(Cl)cc1: 2.1

**C15H28N3O2PS (±0.3 kcal/mol)**

- CP(C)N1CC[C@@H](NC(=O)[C@@H]2CCCCN2)O[C@H]2CCS[C@H]21: 0.0
- CP(C)N1CC[C@@H](NC(=O)[C@H]2CCCCN2)O[C@@H]2CCS[C@@H]21: 2.2
- CP(C)N1CC[C@@H](NC(=O)[C@@H]2CCCCN2)O[C@@H]2CCS[C@@H]21: 2.7
- CP(C)N1CC[C@@H](NC(=O)[C@H]2CCCCN2)O[C@@H]2CCS[C@H]21: 4.5

**C10H19NO (±0.2 kcal/mol)**

- OC[C@@H]1CCC[C@@H]2CCCN[C@H]21: 0.0
- OC[C@@H]1CCC[C@H]2CCCN[C@H]21: 2.5
- OC[C@@H]1CCC[C@@H]2CCCN[C@@H]21: 4.3
- OC[C@@H]1CCC[C@H]2CCCN[C@@H]21: 7.1

**C9H12FN3O (±0.2 kcal/mol)**

- CC(C)(C)O/N=C/c1cnnc(F)c1: 0.0
- CC(C)(C)O/N=C\c1cnnc(F)c1: 1.3

**C11H13BO2 (±0.6 kcal/mol)**

- C=C(/C=C/B(O)O)c1ccc(C)cc1: 0.0
- C=C(/C=C/B(O)O)Cc1ccccc1: 2.5
- C=C(/C=C/Cc1ccccc1)B(O)O: 5.1